# Computed geometry (isolated molecules, Å, at the energy minimum)

47
C14H27NO4S
C -1.072 -0.873 -2.083
C 0.636 0.171 5.177
C 0.112 1.810 -1.811
O -1.494 -3.118 -3.385
H 1.441 -0.838 -1.096
N 0.701 -2.994 -2.296
C -0.260 -0.248 -3.223
H -2.891 -1.095 -3.246
H -3.149 -1.134 -1.496
H 1.784 -1.413 2.271
C -0.756 1.212 -0.704
O 0.929 1.560 2.678
O -1.368 -3.197 -0.897
H -1.321 1.627 -3.403
C 0.318 0.838 1.608
C 2.347 -0.672 1.699
H -2.814 0.395 -2.308
H -1.362 -0.712 0.023
H 3.075 -1.205 1.086
H 1.991 0.923 0.326
H -0.641 -0.617 -4.176
H 0.165 2.690 0.590
C -0.449 1.792 0.694
C 0.763 -0.764 -0.247
C -2.579 -0.665 -2.298
H -0.854 2.377 3.332
H 1.073 0.879 5.887
H 0.675 -1.769 0.173
H 2.883 -0.034 2.397
H 1.422 -0.205 4.523
H 0.605 2.578 4.356
S -0.913 -2.679 -2.151
H 0.337 1.678 -3.958
H -1.788 1.475 -0.940
H 1.164 1.574 -1.633
C 0.046 1.894 3.712
C -0.311 1.278 -3.177
O -0.401 0.787 4.435
H 1.073 -3.401 -1.451
H -1.380 2.095 1.175
C 1.407 0.139 0.819
H 0.855 -3.577 -3.107
H -0.350 0.084 2.038
H 0.188 -0.654 5.721
H 0.026 2.899 -1.788
C -0.642 -0.323 -0.701
H 0.779 -0.571 -3.146

Structure: COCO[C@H]1C[C@H]2CCC[C@@](C)(S(N)(=O)=O)[C@H]2C[C@@H]1C

47
C14H27NO4S
H 0.555 0.004 4.570
C -1.341 -0.507 -2.771
S 0.102 1.722 -3.255
H 1.232 -1.082 5.803
H 1.669 -3.028 2.887
H 2.348 0.524 0.552
C 1.141 -0.988 1.413
H 0.825 -2.016 1.182
H 0.251 0.877 1.926
C 1.147 -0.349 -0.996
C -0.916 0.787 -2.083
H 2.527 -2.091 4.159
H -1.771 2.656 -1.444
H 3.813 -0.971 -0.791
O 1.047 0.849 -3.884
C 0.439 -0.963 5.059
H -2.729 1.803 -2.655
H -0.696 -0.525 2.419
O 1.942 -1.014 2.595
H -3.819 1.757 -0.438
H 0.292 1.552 -0.494
H -1.803 1.867 0.980
C 1.996 -0.474 0.267
C -2.981 1.086 -0.634
H -3.412 0.132 -0.947
H -1.990 -0.286 -3.618
H -1.895 -1.135 -2.076
C -0.067 0.563 -0.802
H 1.776 0.007 -1.810
N -0.973 2.143 -4.438
C -0.087 -0.116 1.613
C -2.130 1.672 -1.754
H -1.279 -0.983 0.066
O 0.476 -2.023 4.120
H -1.177 3.132 -4.410
H 3.815 -1.455 0.909
H 0.805 -1.350 -1.283
H 2.875 -2.371 -0.275
H -0.481 -1.066 -3.131
C 1.699 -2.091 3.446
C -0.929 0.018 0.348
C -2.146 0.892 0.619
C 3.199 -1.369 0.017
H -0.527 -1.009 5.553
H -0.615 1.853 -5.337
O 0.537 2.918 -2.596
H -2.743 0.449 1.419

Structure: COCO[C@H]1C[C@H]2CCC[C@@](C)(S(N)(=O)=O)[C@@H]2C[C@@H]1C

17
C4H6BF3O3
O 0.422 1.567 1.819
B -0.151 1.359 0.606
H -0.552 3.239 0.381
O -0.657 2.411 -0.091
H 0.738 0.759 2.227
C -1.706 -0.437 -0.515
H -0.184 -1.145 -1.944
F 2.110 -2.141 1.321
C 1.592 -1.378 0.371
H -2.473 0.318 -0.450
F 2.328 -0.265 0.281
O 0.313 -1.132 0.689
C -0.331 -0.060 -0.021
C -0.592 -0.257 -1.492
H -0.574 0.636 -2.098
F 1.729 -2.025 -0.789
H -2.011 -1.449 -0.297

Structure: OB(O)C1(OC(F)(F)F)CC1